Reaction energies (computed, isolated molecules, 298.15 K, ±0.019 to 0.04 eV):

reaction	type	ΔH (eV)
O=C(O)CC(Cc1ccc(C(F)(F)F)cc1)=NO + water, O ⇌ O=C(O)CC(=O)Cc1ccc(C(F)(F)F)cc1 + hydroxylamine, NO	reverse of the oxime formation	0.527
O=C(O)CC(O)(O)Cc1ccc(C(F)(F)F)cc1 ⇌ O=C(O)CC(=O)Cc1ccc(C(F)(F)F)cc1 + water, O	reverse of the hydration of the carbonyl group	0.434
CC(=O)F + carbon dioxide, O=C=O ⇌ O=C(O)CC(=O)F	reverse of the loss of carbon dioxide	0.538
CCC(=O)F + formic acid, O=CO ⇌ O=C(O)CC(=O)F + methane, C	reverse of the exchange of groups with methane	-0.166
CNC(=O)CC(=O)Oc1ccccc1 + water, O ⇌ O=C(O)CC(=O)Oc1ccccc1 + methylamine, CN	reverse of the condensation of the acid with methylamine	0.410
O=C(O)CC(=O)Oc1ccccc1Cl + hydrogen chloride, Cl ⇌ O=C(O)CC(=O)Oc1ccccc1 + chlorine, ClCl	reverse of the chlorination of the aromatic ring	1.221
propionic acid, CCC(=O)O + 2-formylthiophene, O=Cc1cccs1 ⇌ O=C(O)CC(=O)c1cccs1 + methane, C	reverse of the exchange of groups with methane	-0.283
COC(=O)CC(=O)c1cccs1 + water, O ⇌ O=C(O)CC(=O)c1cccs1 + methanol, CO	reverse of the esterification with methanol	0.216
CCCC(=O)O + O=CC(=O)O ⇌ O=C(O)CCC(=O)C(=O)O + methane, C	reverse of the exchange of groups with methane	-0.544
N#CC(O)(CCC(=O)O)C(=O)O ⇌ O=C(O)CCC(=O)C(=O)O + hydrogen cyanide, C#N	reverse of the addition of hydrogen cyanide to the carbonyl group	0.485
O=C(O)C([SiH3])Cl + hydrogen chloride, Cl ⇌ O=C(O)C[SiH3] + chlorine, ClCl	reverse of the chlorination of a saturated carbon	0.991
CC[SiH3] + formic acid, O=CO ⇌ O=C(O)C[SiH3] + methane, C	reverse of the exchange of groups with methane	-0.458